**Conformers, calculated (gas phase, atoms numbered as in the SMILES, hydrogens last, from a machine-learned potential, ±0.004 eV)**

N#Cc1ccc(/C=C\C(=O)CC(F)F)cc1

| conformer | shape | energy above the lowest (eV) |
| --- | --- | --- |
| 1 | C5-C6-C7-C8 145°; C7-C8-C9-O10 135°; C8-C9-C11-C12 159°; C9-C11-C12-F13 -70° | 0.000 |
| 2 | C5-C6-C7-C8 43°; C7-C8-C9-O10 -146°; C8-C9-C11-C12 120°; C9-C11-C12-F13 -67° | 0.029 |
| 3 | C5-C6-C7-C8 13°; C7-C8-C9-O10 -15°; C8-C9-C11-C12 -167°; C9-C11-C12-F13 -170° | 0.032 |
| 4 | C5-C6-C7-C8 36°; C7-C8-C9-O10 8°; C8-C9-C11-C12 168°; C9-C11-C12-F13 -71° | 0.035 |

N#Cc1ccc(/C=C\C(=O)CC2CCC2)cc1

| conformer | shape | energy above the lowest (eV) |
| --- | --- | --- |
| 1 | C5-C6-C7-C8 147°; C7-C8-C9-O10 121°; C8-C9-C11-C12 171°; C9-C11-C12-C13 -74° | 0.000 |
| 2 | C5-C6-C7-C8 146°; C7-C8-C9-O10 123°; C8-C9-C11-C12 165°; C9-C11-C12-C13 177° | 0.028 |
| 3 | C5-C6-C7-C8 145°; C7-C8-C9-O10 122°; C8-C9-C11-C12 174°; C9-C11-C12-C13 176° | 0.028 |
| 4 | C5-C6-C7-C8 36°; C7-C8-C9-O10 11°; C8-C9-C11-C12 178°; C9-C11-C12-C13 -69° | 0.035 |
| 5 | C5-C6-C7-C8 149°; C7-C8-C9-O10 -19°; C8-C9-C11-C12 -177°; C9-C11-C12-C13 69° | 0.037 |

N#Cc1ccc(/C=C\C(=O)CCC(=O)O)cc1

| conformer | shape | energy above the lowest (eV) |
| --- | --- | --- |
| 1 | C5-C6-C7-C8 146°; C7-C8-C9-O10 133°; C8-C9-C11-C12 -180°; C9-C11-C12-C13 -66°; C11-C12-C13-O14 -19° | 0.000 |
| 2 | C5-C6-C7-C8 38°; C7-C8-C9-O10 34°; C8-C9-C11-C12 166°; C9-C11-C12-C13 -65°; C11-C12-C13-O14 -6° | 0.006 |
| 3 | C5-C6-C7-C8 28°; C7-C8-C9-O10 -32°; C8-C9-C11-C12 -168°; C9-C11-C12-C13 67°; C11-C12-C13-O14 10° | 0.056 |
| 4 | C5-C6-C7-C8 138°; C7-C8-C9-O10 131°; C8-C9-C11-C12 -148°; C9-C11-C12-C13 65°; C11-C12-C13-O14 1° | 0.085 |

N#Cc1ccc(CC(=O)/C=C/C(F)(F)F)cc1

| conformer | shape | energy above the lowest (eV) |
| --- | --- | --- |
| 1 | C5-C6-C7-C8 115°; C6-C7-C8-O9 111°; C7-C8-C10-C11 -179°; C10-C11-C12-F13 1° | 0.000 |
| 2 | C5-C6-C7-C8 130°; C6-C7-C8-O9 100°; C7-C8-C10-C11 3°; C10-C11-C12-F13 0° | 0.018 |
| 3 | C5-C6-C7-C8 100°; C6-C7-C8-O9 4°; C7-C8-C10-C11 176°; C10-C11-C12-F13 120° | 0.024 |
| 4 | C5-C6-C7-C8 90°; C6-C7-C8-O9 0°; C7-C8-C10-C11 0°; C10-C11-C12-F13 0° | 0.041 |

NC(=O)/C=C/C(=O)CC(=O)O

| conformer | shape | energy above the lowest (eV) |
| --- | --- | --- |
| 1 | H12-N1-C2-O3 -1°; N1-C2-C4-C5 -180°; C4-C5-C6-O7 1°; C5-C6-C8-C9 -179°; C6-C8-C9-O10 179°; hydrogen bond O11-H···O7 1.73 Å | 0.000 |
| 2 | H12-N1-C2-O3 -171°; N1-C2-C4-C5 -175°; C4-C5-C6-O7 178°; C5-C6-C8-C9 -66°; C6-C8-C9-O10 111° | 0.001 |
| 3 | H12-N1-C2-O3 -5°; N1-C2-C4-C5 -176°; C4-C5-C6-O7 0°; C5-C6-C8-C9 65°; C6-C8-C9-O10 -1° | 0.017 |
| 4 | H12-N1-C2-O3 0°; N1-C2-C4-C5 -180°; C4-C5-C6-O7 -1°; C5-C6-C8-C9 -54°; C6-C8-C9-O10 127° | 0.041 |

NC(=O)/C=C\C(=O)CC(=O)O

| conformer | shape | energy above the lowest (eV) |
| --- | --- | --- |
| 1 | H12-N1-C2-O3 174°; N1-C2-C4-C5 178°; C4-C5-C6-O7 -104°; C5-C6-C8-C9 63°; C6-C8-C9-O10 -10° | 0.000 |
| 2 | H12-N1-C2-O3 172°; N1-C2-C4-C5 26°; C4-C5-C6-O7 -24°; C5-C6-C8-C9 70°; C6-C8-C9-O10 -4°; hydrogen bond N1-H···O7 1.84 Å | 0.002 |
| 3 | H12-N1-C2-O3 -2°; N1-C2-C4-C5 -177°; C4-C5-C6-O7 103°; C5-C6-C8-C9 157°; C6-C8-C9-O10 118°; hydrogen bond O11-H···O3 1.83 Å | 0.005 |
| 4 | H12-N1-C2-O3 -179°; N1-C2-C4-C5 -178°; C4-C5-C6-O7 -108°; C5-C6-C8-C9 -154°; C6-C8-C9-O10 157°; hydrogen bond O11-H···O7 1.78 Å | 0.010 |